Calculated positions (Å), displacements from the relaxed shape (Å), forces (eV/Å, ±0.009) and work on the way back, half of force times distance (eV), a distorted molecule. Atoms in the order of the SMILES, hydrogens last

**N#Cc1ccc(/C(=C\c2ccco2)C2CC2)cc1**

{"atoms": ["N", "C", "C", "C", "C", "C", "C", "C", "C", "C", "C", "C", "O", "C", "C", "C", "C", "C", "H", "H", "H", "H", "H", "H", "H", "H", "H", "H", "H", "H", "H"],
 "positions": [[3.598, 2.37, 4.066], [2.866, 2.06, 3.313], [2.067, 1.617, 2.27], [0.626, 1.411, 2.505], [-0.322, 1.027, 1.718], [0.174, 0.853, 0.272], [-0.964, 0.45, -0.699], [-0.748, -0.89, -1.428], [0.128, -1.83, -1.238], [1.203, -2.136, -0.221], [1.711, -3.404, -0.612], [1.241, -3.728, -1.893], [0.386, -2.936, -2.165], [-1.907, 1.277, -0.981], [-3.345, 0.942, -0.154], [-3.286, 0.879, -1.517], [1.443, 1.049, -0.161], [2.421, 1.49, 0.875], [0.371, 1.586, 3.754], [-1.322, 0.831, 1.759], [-1.454, -1.006, -2.217], [1.291, -1.585, 0.788], [2.524, -3.993, -0.161], [1.405, -4.382, -2.476], [-1.784, 2.308, -0.938], [-3.707, 1.927, 0.296], [-3.309, 0.073, 0.372], [-3.332, -0.164, -2.001], [-3.692, 1.593, -2.265], [1.753, 0.871, -1.052], [3.502, 1.684, 0.713]],
 "displacements": [[-0.076, -0.032, 0.034], [-0.05, 0.001, 0.087], [0.091, -0.014, 0.038], [-0.016, -0.007, -0.078], [-0.056, 0.024, 0.098], [0.03, 0.076, -0.033], [-0.135, 0.104, 0.031], [-0.053, -0.093, -0.003], [-0.147, 0.021, -0.025], [0.073, 0.085, -0.007], [-0.048, 0.024, 0.03], [-0.003, -0.02, -0.028], [0.047, -0.168, 0.064], [0.065, 0.003, -0.048], [-0.084, -0.101, 0.019], [-0.068, 0.002, 0.147], [-0.036, 0.043, -0.124], [0.028, 0.061, -0.04], [0.045, 0.006, 0.15], [-0.022, -0.012, -0.132], [-0.056, -0.002, 0.005], [0.009, 0.119, 0.072], [0.032, 0.016, -0.052], [-0.004, 0.119, 0.095], [-0.098, -0.006, 0.084], [0.065, 0.027, 0.056], [0.011, -0.066, -0.043], [-0.04, -0.037, 0.051], [0.0, -0.039, 0.007], [-0.045, 0.032, 0.004], [0.077, 0.078, 0.066]],
 "forces": [[5.72, 2.605, 6.298], [-4.358, -2.282, -5.595], [-3.989, -0.912, -4.7], [2.764, 1.701, 8.441], [2.531, -0.626, -6.972], [-3.614, -0.366, 0.891], [9.442, -9.152, -0.136], [-4.43, 7.413, 0.654], [8.17, -6.281, 2.962], [-2.792, 0.144, -0.365], [2.332, -0.565, 0.085], [2.984, 4.901, 12.168], [-8.92, 7.953, -3.755], [-8.199, 2.804, -0.68], [-0.149, 5.205, 2.596], [0.825, -1.86, -6.666], [0.373, 2.108, 8.308], [0.081, -0.337, 1.447], [0.505, -0.498, -3.596], [-2.353, -0.224, 1.182], [-0.351, -0.258, -0.556], [0.057, -1.136, -1.989], [-0.573, 0.63, 0.1], [2.428, -8.836, -7.423], [0.431, 1.574, 0.119], [0.245, -1.889, -0.242], [-0.023, -1.969, 1.654], [0.088, 1.648, 0.892], [-0.059, -0.308, 1.134], [1.734, -0.948, -5.631], [-0.898, -0.24, -0.624]],
 "work": [[0.152], [0.136], [0.264], [0.357], [0.42], [0.083], [1.115], [0.228], [0.703], [0.095], [0.061], [0.224], [0.998], [0.246], [0.232], [0.52], [0.476], [0.038], [0.26], [0.051], [-0.009], [0.139], [0.007], [0.883], [0.021], [0.024], [-0.029], [0.01], [-0.01], [0.065], [0.065]]}

Sum of the work: 7.825 eV. Energy above the relaxed shape: 7.757 eV